Computed electron affinities of radicals (gas phase, 298.15 K, ±3 kJ/mol)

radical	anion	electron affinity (kJ/mol)
[CH2]C(=O)C(C)=S	[CH2-]C(=O)C(C)=S	228
[NH]C(Cc1ncns1)c1nnc(Nc2ncsn2)s1	[NH-]C(Cc1ncns1)c1nnc(Nc2ncsn2)s1	234
NC(Cc1ncns1)c1nnc([N]c2ncsn2)s1	NC(Cc1ncns1)c1nnc([N-]c2ncsn2)s1	322